Bond dissociation enthalpies of C#CCC=CN, computed (isolated molecules, 298.15 K, ±0.4 kcal/mol):

bond	radicals formed	bond dissociation enthalpy (kcal/mol)
C-C	[C]#C + [CH2]C=CN	107.4
C-C	C#C[CH2] + [CH]=CN	90.8
C-N	[CH]=CCC#C + [NH2]	103.0
C-H	[C]#CCC=CN + [H]	132.6
C-H	C#C[CH]C=CN + [H]	74.5
C-H	C#CC[C]=CN + [H]	111.9
C-H	C#CCC=[C]N + [H]	107.6
N-H	C#CCC=C[NH] + [H]	87.4